# Conformers (computed, isolated molecules, atoms numbered as in the SMILES, hydrogens last, ±0.4 kJ/mol)

## COC(CC(F)(F)F)(OC)[Si](C)(C)C

conformer: shape, energy above the lowest (kJ/mol)
1: C1-O2-C3-C4 56°; O2-C3-C4-C5 175°; C3-C4-C5-F6 57°; O2-C3-O9-C10 -61°; O2-C3-Si11-C12 159°, 0.00
2: C1-O2-C3-C4 -176°; O2-C3-C4-C5 -19°; C3-C4-C5-F6 -172°; O2-C3-O9-C10 58°; O2-C3-Si11-C12 77°, 5.91
3: C1-O2-C3-C4 69°; O2-C3-C4-C5 33°; C3-C4-C5-F6 167°; O2-C3-O9-C10 -62°; O2-C3-Si11-C12 164°, 10.90
4: C1-O2-C3-C4 65°; O2-C3-C4-C5 50°; C3-C4-C5-F6 55°; O2-C3-O9-C10 179°; O2-C3-Si11-C12 -154°, 12.25

## O=C[C@H]1CN=NN1

1: O1-C2-C3-C4 -120°, 0.00
2: O1-C2-C3-C4 116°, 1.48
3: O1-C2-C3-C4 -118°, 14.74

## CC(=O)c1cccc(C(=O)OCC(F)(F)F)c1

1: C1-C2-C4-C5 180°; C7-C8-C9-O10 -180°; C8-C9-O11-C12 -180°; C9-O11-C12-C13 180°; O11-C12-C13-F14 61°, 0.00
2: C1-C2-C4-C5 -180°; C7-C8-C9-O10 0°; C8-C9-O11-C12 -180°; C9-O11-C12-C13 -180°; O11-C12-C13-F14 -180°, 0.04
3: C1-C2-C4-C5 179°; C7-C8-C9-O10 -178°; C8-C9-O11-C12 -177°; C9-O11-C12-C13 103°; O11-C12-C13-F14 -179°, 1.34
4: C1-C2-C4-C5 0°; C7-C8-C9-O10 -1°; C8-C9-O11-C12 -180°; C9-O11-C12-C13 179°; O11-C12-C13-F14 61°, 3.01
5: C1-C2-C4-C5 0°; C7-C8-C9-O10 179°; C8-C9-O11-C12 180°; C9-O11-C12-C13 180°; O11-C12-C13-F14 -61°, 3.67

## CN(C)N1CCCC1=O

1: C1-N2-N4-C5 -107°, 0.00
2: C1-N2-N4-C5 -64°, 11.84

## COc1ccc(/C=N\C(C)=O)cc1

1: C1-O2-C3-C4 1°; C5-C6-C7-N8 -21°; C7-N8-C9-C10 -88°, 0.00
2: C1-O2-C3-C4 0°; C5-C6-C7-N8 15°; C7-N8-C9-C10 91°, 0.06
3: C1-O2-C3-C4 -180°; C5-C6-C7-N8 -15°; C7-N8-C9-C10 -91°, 0.34
4: C1-O2-C3-C4 180°; C5-C6-C7-N8 -17°; C7-N8-C9-C10 -88°, 0.41

## FC(F)(F)Oc1nnc(CCO/C=C/[C@H]2C[C@H]3CC[C@H]3CN2)s1

1: F1-C2-O5-C6 -62°; C2-O5-C6-N7 1°; N8-C9-C10-C11 -131°; C9-C10-C11-O12 -67°; C10-C11-O12-C13 174°, 0.00
2: F1-C2-O5-C6 -65°; C2-O5-C6-N7 -115°; N8-C9-C10-C11 -125°; C9-C10-C11-O12 -62°; C10-C11-O12-C13 -78°, 2.82
3: F1-C2-O5-C6 -60°; C2-O5-C6-N7 -5°; N8-C9-C10-C11 126°; C9-C10-C11-O12 67°; C10-C11-O12-C13 -162°, 3.89
4: F1-C2-O5-C6 -62°; C2-O5-C6-N7 1°; N8-C9-C10-C11 -78°; C9-C10-C11-O12 -178°; C10-C11-O12-C13 -179°, 4.68
5: F1-C2-O5-C6 -179°; C2-O5-C6-N7 -3°; N8-C9-C10-C11 -121°; C9-C10-C11-O12 67°; C10-C11-O12-C13 -92°, 6.66